**Computed hydrolysis of the C(=O)-O bond with O by substituent (gas phase, 298.15 K, ±0.7 kcal/mol)**

substituent: molecule, product, reaction enthalpy (kcal/mol)
4-fluorophenyl: CC(=O)OC(C)c1ccc(F)cc1, CC(=O)O + CC(O)c1ccc(F)cc1, 3.4
4-pyridyl: CC(=O)OC(C)c1ccncc1, CC(=O)O + CC(O)c1ccncc1, 3.2
fluoro: CC(=O)OC(C)F, CC(=O)O + CC(O)F, -0.2
2-oxopropyl: CC(=O)CC(C)OC(C)=O, CC(=O)CC(C)O + CC(=O)O, 1.3
2-thienyl: CC(=O)OC(C)c1cccs1, CC(=O)O + CC(O)c1cccs1, 4.1